Relaxed molecules: calculated positions (Å); atoms in the order of the SMILES, hydrogens last

atom x y z
O1 1.918 -0.691 -1.463
C2 1.429 0.003 -0.335
C3 0.049 -0.366 0.027
C4 -1.044 -1.035 -0.170
C5 -1.105 0.000 0.902
S6 -2.055 1.508 0.595
H7 1.325 -0.515 -2.197
H8 2.100 -0.236 0.489
H9 1.466 1.088 -0.478
H10 -1.609 -1.767 -0.716
H11 -1.124 -0.301 1.945
H12 -1.350 2.310 1.400

Bonds of each atom but hydrogen, with their lengths:
O1: C2 1.412, H7 0.960
C2: O1 1.412, C3 1.474, H8 1.089, H9 1.095
C3: C2 1.474, C4 1.297, C5 1.494
C4: C3 1.297, C5 1.491, H10 1.074
C5: C3 1.494, C4 1.491, S6 1.809, H11 1.086
S6: C5 1.809, H12 1.337

Double bond: C3=C4

SMILES: OCC1=C[C@@H]1S

---

atom x y z
C1 -2.176 -1.272 -1.165
C2 -0.886 -0.608 -1.580
O3 -0.205 -0.153 -0.413
Si4 1.238 0.614 -0.482
C5 1.744 1.046 1.304
C6 0.887 0.700 2.489
O7 2.811 1.625 1.422
H8 -1.973 -2.118 -0.512
H9 -2.715 -1.630 -2.041
H10 -2.810 -0.567 -0.631
H11 -0.250 -1.313 -2.123
H12 -1.087 0.241 -2.239
H13 2.283 -0.247 -1.072
H14 1.149 1.865 -1.260
H15 1.360 1.040 3.407
H16 -0.096 1.156 2.373
H17 0.726 -0.379 2.519

Bonds of each atom but hydrogen, with their lengths:
C1: C2 1.509, H8 1.088, H9 1.089, H10 1.088
C2: C1 1.509, O3 1.426, H11 1.094, H12 1.093
O3: C2 1.426, Si4 1.636
Si4: O3 1.636, C5 1.906, H13 1.477, H14 1.476
C5: Si4 1.906, C6 1.503, O7 1.220
C6: C5 1.503, H15 1.087, H16 1.090, H17 1.091
O7: C5 1.220

Double bond: C5=O7

SMILES: CCO[SiH2]C(C)=O

---

atom x y z
C1 2.654 -0.708 -0.488
S2 1.274 -1.793 -0.090
C3 0.150 -1.262 -1.387
C4 -0.470 0.093 -1.492
C5 -1.389 0.095 -0.310
C6 -0.938 0.169 1.128
C7 -1.324 1.388 1.921
C8 0.108 1.164 1.521
C9 -1.315 -1.120 -1.176
H10 3.446 -0.916 0.227
H11 3.026 -0.897 -1.493
H12 2.349 0.332 -0.395
H13 0.419 -1.691 -2.347
H14 -0.533 0.695 -2.382
H15 -2.295 0.669 -0.492
H16 -0.925 -0.769 1.663
H17 -1.871 2.161 1.401
H18 -1.592 1.261 2.958
H19 0.817 0.880 2.284
H20 0.506 1.786 0.732
H21 -2.095 -1.540 -1.787

Bonds of each atom but hydrogen, with their lengths:
C1: S2 1.800, H10 1.087, H11 1.088, H12 1.088
S2: C1 1.800, C3 1.797
C3: S2 1.797, C4 1.494, C9 1.487, H13 1.085
C4: C3 1.494, C5 1.497, C9 1.512, H14 1.076
C5: C4 1.497, C6 1.509, C9 1.494, H15 1.088
C6: C5 1.509, C7 1.505, C8 1.496, H16 1.080
C7: C6 1.505, C8 1.504, H17 1.080, H18 1.079
C8: C6 1.496, C7 1.504, H19 1.080, H20 1.081
C9: C3 1.487, C4 1.512, C5 1.494, H21 1.076

C5 [C@H]: H15, C6, C9 anticlockwise seen from C4

SMILES: CS[C@@H]1[C@@H]2[C@H](C3CC3)[C@H]12